**Bond dissociation enthalpies, computed (gas phase, 298.15 K, from a machine-learned potential, ±0.5 kcal/mol)**

CC=CC(O)OC(F)(F)F

| bond | radicals formed | bond dissociation enthalpy (kcal/mol) |
| --- | --- | --- |
| C-F | CC=CC(O)O[C](F)F + [F] | 127.7 |
| C-H | CC=[C]C(O)OC(F)(F)F + [H] | 112.0 |
| C-H | C[C]=CC(O)OC(F)(F)F + [H] | 108.6 |
| O-H | CC=CC([O])OC(F)(F)F + [H] | 107.2 |
| C-O | CC=CC([O])O + F[C](F)F | 103.3 |
| C-C | [CH3] + [CH]=CC(O)OC(F)(F)F | 103.0 |
| C-C | [CH]=CC + O[CH]OC(F)(F)F | 101.6 |
| C-H | [CH2]C=CC(O)OC(F)(F)F + [H] | 87.9 |
| C-H | CC=C[C](O)OC(F)(F)F + [H] | 86.8 |
| C-O | CC=C[CH]O + [O]C(F)(F)F | 85.9 |
| C-O | CC=C[CH]OC(F)(F)F + [OH] | 85.5 |

CCC(O)C=C[N+](=O)[O-]

| bond | radicals formed | bond dissociation enthalpy (kcal/mol) |
| --- | --- | --- |
| C-H | CCC(O)C=[C][N+](=O)[O-] + [H] | 116.6 |
| C-H | CCC(O)[C]=C[N+](=O)[O-] + [H] | 109.5 |
| O-H | CCC([O])C=C[N+](=O)[O-] + [H] | 107.0 |
| C-C | CC[CH]O + [CH]=C[N+](=O)[O-] | 101.4 |
| C-H | [CH2]CC(O)C=C[N+](=O)[O-] + [H] | 100.9 |
| C-H | C[CH]C(O)C=C[N+](=O)[O-] + [H] | 99.4 |
| C-C | [CH3] + [CH2]C(O)C=C[N+](=O)[O-] | 90.8 |
| C-O | CC[CH]C=C[N+](=O)[O-] + [OH] | 79.6 |
| C-N | [CH]=CC(O)CC + O=[N+][O-] | 71.8 |
| C-H | CC[C](O)C=C[N+](=O)[O-] + [H] | 70.4 |
| C-C | [CH2]C + O=[N+]([O-])C=C[CH]O | 63.6 |

CCC(O)C=Cc1ccncc1

| bond | radicals formed | bond dissociation enthalpy (kcal/mol) |
| --- | --- | --- |
| C-C | [CH]=CC(O)CC + [c]1ccncc1 | 116.3 |
| C-H | CCC(O)C=Cc1[c]cncc1 + [H] | 112.8 |
| C-H | CCC(O)[C]=Cc1ccncc1 + [H] | 109.6 |
| C-H | CCC(O)C=Cc1c[c]ncc1 + [H] | 107.4 |
| O-H | CCC([O])C=Cc1ccncc1 + [H] | 106.8 |
| C-H | CCC(O)C=[C]c1ccncc1 + [H] | 104.4 |
| C-H | [CH2]CC(O)C=Cc1ccncc1 + [H] | 101.5 |
| C-H | C[CH]C(O)C=Cc1ccncc1 + [H] | 99.7 |
| C-C | CC[CH]O + [CH]=Cc1ccncc1 | 98.6 |
| C-C | [CH3] + [CH2]C(O)C=Cc1ccncc1 | 90.9 |
| C-O | CC[CH]C=Cc1ccncc1 + [OH] | 76.6 |
| C-H | CC[C](O)C=Cc1ccncc1 + [H] | 75.3 |
| C-C | [CH2]C + O[CH]C=Cc1ccncc1 | 67.1 |

CCC=CC(O)C=O

| bond | radicals formed | bond dissociation enthalpy (kcal/mol) |
| --- | --- | --- |
| C-H | CCC=[C]C(O)C=O + [H] | 110.7 |
| O-H | CCC=CC([O])C=O + [H] | 108.7 |
| C-H | CC[C]=CC(O)C=O + [H] | 108.2 |
| C-H | [CH2]CC=CC(O)C=O + [H] | 101.8 |
| C-C | [CH2]C + [CH]=CC(O)C=O | 101.1 |
| C-H | CCC=CC(O)[C]=O + [H] | 92.0 |
| C-H | C[CH]C=CC(O)C=O + [H] | 84.8 |
| C-C | [CH]=CCC + O=C[CH]O | 81.9 |
| C-O | CCC=C[CH]C=O + [OH] | 75.7 |
| C-C | [CH3] + [CH2]C=CC(O)C=O | 75.3 |
| C-H | CCC=C[C](O)C=O + [H] | 67.9 |
| C-C | CCC=C[CH]O + [CH]=O | 67.0 |